## Bond dissociation enthalpy by substituent, computed (isolated molecules, 298.15 K, machine-learned potential, ±0.5 kcal/mol)

substituent: molecule, product, bond dissociation enthalpy (kcal/mol)
- cyclopropyl: Cc1cccc(C2CC2)c1, Cc1[c]ccc(C2CC2)c1 + [H], 112.9
- acetyl: CC(=O)c1cccc(C)c1, CC(=O)c1cc[c]c(C)c1 + [H], 112.7
- carbamoyl: Cc1cccc(C(N)=O)c1, Cc1[c]ccc(C(N)=O)c1 + [H], 112.7
- difluoromethyl: Cc1cccc(C(F)F)c1, Cc1[c]ccc(C(F)F)c1 + [H], 112.9
- ethyl: CCc1cccc(C)c1, CCc1cc[c]c(C)c1 + [H], 112.8
- nitro: Cc1cccc([N+](=O)[O-])c1, Cc1[c]ccc([N+](=O)[O-])c1 + [H], 113.2
- 4-methoxyphenyl: COc1ccc(-c2cccc(C)c2)cc1, COc1ccc(-c2cc[c]c(C)c2)cc1 + [H], 112.8
- allyl: C=CCc1cccc(C)c1, C=CCc1cc[c]c(C)c1 + [H], 112.7
- dimethylphosphino: Cc1cccc(P(C)C)c1, Cc1[c]ccc(P(C)C)c1 + [H], 112.4
- bromo: Cc1cccc(Br)c1, Cc1[c]ccc(Br)c1 + [H], 113.1
- cyanomethyl: Cc1cccc(CC#N)c1, Cc1[c]ccc(CC#N)c1 + [H], 113.0
- isopropenyl: C=C(C)c1cccc(C)c1, C=C(C)c1cc[c]c(C)c1 + [H], 112.8
- trifluoromethyl: Cc1cccc(C(F)(F)F)c1, Cc1[c]ccc(C(F)(F)F)c1 + [H], 112.8
- formyl: Cc1cccc(C=O)c1, Cc1[c]ccc(C=O)c1 + [H], 112.7
- hydroxy: Cc1cccc(O)c1, Cc1[c]ccc(O)c1 + [H], 113.5
- oxiranyl: Cc1cccc(C2CO2)c1, Cc1[c]ccc(C2CO2)c1 + [H], 112.8
- mercapto: Cc1cccc(S)c1, Cc1[c]ccc(S)c1 + [H], 113.3
- 4-methylphenyl: Cc1ccc(-c2cccc(C)c2)cc1, Cc1[c]ccc(-c2ccc(C)cc2)c1 + [H], 112.8
- benzyl: Cc1cccc(Cc2ccccc2)c1, Cc1[c]ccc(Cc2ccccc2)c1 + [H], 112.8
- 4-aminophenyl: Cc1cccc(-c2ccc(N)cc2)c1, Cc1[c]ccc(-c2ccc(N)cc2)c1 + [H], 112.8

- aminomethyl: C=Cc1cccc(OCCN)c1, C=Cc1[c]c(OCCN)ccc1 + [H], 112.3
- dimethylamino: C=Cc1cccc(OCN(C)C)c1, C=Cc1[c]c(OCN(C)C)ccc1 + [H], 111.8
- carboxy: C=Cc1cccc(OCC(=O)O)c1, C=Cc1[c]c(OCC(=O)O)ccc1 + [H], 111.6
- chloro: C=Cc1cccc(OCCl)c1, C=Cc1[c]c(OCCl)ccc1 + [H], 112.4
- trifluoromethyl: C=Cc1cccc(OCC(F)(F)F)c1, C=Cc1[c]c(OCC(F)(F)F)ccc1 + [H], 112.2
- cyano: C=Cc1cccc(OCC#N)c1, C=Cc1[c]c(OCC#N)ccc1 + [H], 112.1
- acetamido: C=Cc1cccc(OCNC(C)=O)c1, C=Cc1[c]c(OCNC(C)=O)ccc1 + [H], 112.9
- bromo: C=Cc1cccc(OCBr)c1, C=Cc1[c]c(OCBr)ccc1 + [H], 112.2
- hydroxy: C=Cc1cccc(OCO)c1, C=Cc1[c]c(OCO)ccc1 + [H], 112.9
- hydroxymethyl: C=Cc1cccc(OCCO)c1, C=Cc1[c]c(OCCO)ccc1 + [H], 112.3
- methoxy: C=Cc1cccc(OCOC)c1, C=Cc1[c]c(OCOC)ccc1 + [H], 112.8
- nitro: C=Cc1cccc(OC[N+](=O)[O-])c1, C=Cc1[c]c(OC[N+](=O)[O-])ccc1 + [H], 112.2
- amino: C=Cc1cccc(OCN)c1, C=Cc1[c]c(OCN)ccc1 + [H], 111.1
- cyclopropyl: C=Cc1cccc(OCC2CC2)c1, C=Cc1[c]c(OCC2CC2)ccc1 + [H], 112.1
- formyl: C=Cc1cccc(OCC=O)c1, C=Cc1[c]c(OCC=O)ccc1 + [H], 111.9
- methoxycarbonyl: C=Cc1cccc(OCC(=O)OC)c1, C=Cc1[c]c(OCC(=O)OC)ccc1 + [H], 112.0
- tert-butyl: C=Cc1cccc(OCC(C)(C)C)c1, C=Cc1[c]c(OCC(C)(C)C)ccc1 + [H], 112.2
- isopropyl: C=Cc1cccc(OCC(C)C)c1, C=Cc1[c]c(OCC(C)C)ccc1 + [H], 112.2
- mercapto: C=Cc1cccc(OCS)c1, C=Cc1[c]c(OCS)ccc1 + [H], 111.4
- vinyl: C=CCOc1cccc(C=C)c1, C=CCOc1[c]c(C=C)ccc1 + [H], 112.2

- hydroxy: O=C(CCO)NCO, O=C(CCO)N[CH]O + [H], 92.3
- fluoro: O=C(CCO)NCF, O=C(CCO)N[CH]F + [H], 99.7
- tert-butyl: CC(C)(C)CNC(=O)CCO, CC(C)(C)[CH]NC(=O)CCO + [H], 95.0
- benzyl: O=C(CCO)NCCc1ccccc1, O=C(CCO)N[CH]Cc1ccccc1 + [H], 93.8
- methyl: CCNC(=O)CCO, C[CH]NC(=O)CCO + [H], 93.2
- aminomethyl: NCCNC(=O)CCO, NC[CH]NC(=O)CCO + [H], 92.5
- isopropyl: CC(C)CNC(=O)CCO, CC(C)[CH]NC(=O)CCO + [H], 94.9
- trifluoromethyl: O=C(CCO)NCC(F)(F)F, O=C(CCO)N[CH]C(F)(F)F + [H], 94.9
- bromo: O=C(CCO)NCBr, O=C(CCO)N[CH]Br + [H], 96.2
- hydroxymethyl: O=C(CCO)NCCO, O=C(CCO)N[CH]CO + [H], 93.2
- acetamido: CC(=O)NCNC(=O)CCO, CC(=O)N[CH]NC(=O)CCO + [H], 92.3
- formyl: O=CCNC(=O)CCO, O=C[CH]NC(=O)CCO + [H], 80.4
- ethyl: CCCNC(=O)CCO, CC[CH]NC(=O)CCO + [H], 93.7
- cyano: N#CCNC(=O)CCO, N#C[CH]NC(=O)CCO + [H], 84.4
- acetoxy: CC(=O)OCNC(=O)CCO, CC(=O)O[CH]NC(=O)CCO + [H], 98.4
- phenyl: O=C(CCO)NCc1ccccc1, O=C(CCO)N[CH]c1ccccc1 + [H], 83.2
- cyclopropyl: O=C(CCO)NCC1CC1, O=C(CCO)N[CH]C1CC1 + [H], 92.6
- dimethylamino: CN(C)CNC(=O)CCO, CN(C)[CH]NC(=O)CCO + [H], 93.8
- carboxy: O=C(O)CNC(=O)CCO, O=C(O)[CH]NC(=O)CCO + [H], 84.4
- methoxy: COCNC(=O)CCO, CO[CH]NC(=O)CCO + [H], 94.9